## Bond dissociation enthalpy by substituent (calculated, gas phase, 298.15 K, ±0.4 kcal/mol)

substituent,molecule,product,bond dissociation enthalpy (kcal/mol)
cyano,CC#CCBC#N,CC#C[CH]BC#N + [H],78.2
difluoromethyl,CC#CCBC(F)F,CC#C[CH]BC(F)F + [H],79.2
trimethylsilyl,CC#CCB[Si](C)(C)C,CC#C[CH]B[Si](C)(C)C + [H],80.0
H,BCC#CC,B[CH]C#CC + [H],81.3
cyanomethyl,CC#CCBCC#N,CC#C[CH]BCC#N + [H],81.7
carbamoyl,CC#CCBC(N)=O,CC#C[CH]BC(N)=O + [H],81.7